Reaction energies (computed, gas phase, 298.15 K, from a machine-learned potential, ±0.6 kcal/mol)

| reaction | ΔH (kcal/mol) |
| --- | --- |
| O=CCC(=O)C=CCF + hydrogen, [H][H] ⇌ O=CCC(O)C=CCF | -15.4 |
| O=CCC(=O)C=CCF + hydrogen chloride, Cl ⇌ O=CCC(=O)CC(Cl)CF | -13.8 |
| O=CCC(=O)C=CCF + water, O ⇌ O=CCC(=O)C(O)CCF | -12.0 |
| O=CCC(=O)C=CCF + methanol, CO ⇌ COC(O)CC(=O)C=CCF | -13.3 |
| CC(C)(C)C=CC(=O)O + water, O ⇌ CC(C)(C)CC(O)C(=O)O | -6.9 |
| CC(C)(C)C=CC(=O)O + chlorine, ClCl ⇌ CC(C)(C=CC(=O)O)CCl + hydrogen chloride, Cl | -27.8 |
| CC(C)(C)C=CC(=O)O + methylamine, CN ⇌ CNC(=O)C=CC(C)(C)C + water, O | -6.2 |
| CC(C)(C)C=CC(=O)O + bromine, BrBr ⇌ CC(C)(C)C(Br)C(Br)C(=O)O | -17.6 |
| O=C(O)C=CBr + 1,3-butadiene, C=CC=C ⇌ O=C(O)C1CC=CCC1Br | -42.2 |
| O=C(O)C=CBr + methanol, CO ⇌ COC(=O)C=CBr + water, O | -5.3 |
| O=C(O)C=CBr ⇌ C=CBr + carbon dioxide, O=C=O | -5.6 |
| O=C(O)C=CBr + methylamine, CN ⇌ CNC(=O)C=CBr + water, O | -7.2 |
| O=C(O)C=CC(=O)O ⇌ acrylic acid, C=CC(=O)O + carbon dioxide, O=C=O | -6.6 |
| O=C(O)C=CC(=O)O + hydrogen chloride, Cl ⇌ O=C(O)CC(Cl)C(=O)O | -10.5 |
| O=C(O)C=CC(=O)O + methane, C ⇌ CC=CC(=O)O + formic acid, O=CO | 6.0 |
| O=C(O)C=CC(=O)O + hydrogen bromide, Br ⇌ O=C(O)CC(Br)C(=O)O | -14.3 |
| O=C(O)C=CF + hydrogen chloride, Cl ⇌ O=C(O)CC(F)Cl | -14.3 |
| O=C(O)C=CF + water, O ⇌ O=C(O)CC(O)F | -20.1 |
| O=C(O)C=CF + hydrogen, [H][H] ⇌ O=C(O)CCF | -28.3 |
| O=C(O)C=CF + 1,3-butadiene, C=CC=C ⇌ O=C(O)C1CC=CCC1F | -41.1 |
| O=C(O)C=COc1ccccc1 + bromine, BrBr ⇌ O=C(O)C(Br)C(Br)Oc1ccccc1 | -20.1 |
| O=C(O)C=COc1ccccc1 + hydrogen bromide, Br ⇌ O=C(O)CC(Br)Oc1ccccc1 | -14.2 |
| O=C(O)C=COc1ccccc1 + nitric acid, O[N+](=O)[O-] ⇌ O=C(O)C=COc1ccccc1[N+](=O)[O-] + water, O | -23.7 |
| O=C(O)C=COc1ccccc1 ⇌ C=COc1ccccc1 + carbon dioxide, O=C=O | -3.2 |